Computed conformers of CS(=O)(=O)C1CCN(Cc2ccccc2)CC1 (isolated molecules, atoms numbered as in the SMILES, hydrogens last, ±0.1 kcal/mol):

| conformer | shape | ΔE (kcal/mol) |
| --- | --- | --- |
| 1 | C1-S2-C5-C6 176°; C7-N8-C9-C10 171°; N8-C9-C10-C11 129°; S2 on C5 equatorial; C9 on N8 equatorial | 0.00 |
| 2 | C1-S2-C5-C6 63°; C7-N8-C9-C10 170°; N8-C9-C10-C11 136°; S2 on C5 equatorial; C9 on N8 equatorial | 0.14 |
| 3 | C1-S2-C5-C6 169°; C7-N8-C9-C10 -170°; N8-C9-C10-C11 50°; S2 on C5 axial; C9 on N8 equatorial | 1.69 |
| 4 | C1-S2-C5-C6 70°; C7-N8-C9-C10 -172°; N8-C9-C10-C11 -126°; S2 on C5 axial; C9 on N8 equatorial | 1.77 |
| 5 | C1-S2-C5-C6 60°; C7-N8-C9-C10 -67°; N8-C9-C10-C11 126° | 5.04 |